# Geometry and vibrations, computed (isolated molecules, Å, at the energy minimum)

## C#CCSSCC(F)F, C5H6F2S2

15
C#CCSSCC(F)F
C 0.3094 1.8921 1.9149
C 0.7790 0.7823 1.9303
C 1.3426 -0.5583 1.9480
S 1.3650 -1.3748 0.3158
S -0.6051 -1.7080 -0.0469
C -1.1136 -0.1985 -0.9110
C -0.5873 -0.1408 -2.3201
F -0.9025 1.0683 -2.8600
F -1.1857 -1.0861 -3.0864
H -0.0978 2.8728 1.9044
H 2.3889 -0.5306 2.2552
H 0.7990 -1.1993 2.6388
H -2.2034 -0.2149 -0.9416
H -0.7794 0.6708 -0.3527
H 0.4908 -0.2752 -2.3887

Frequencies (harmonic, cm-1): 30, 55, 60, 94, 160, 173, 247, 279, 318, 388, 462, 467, 524, 564, 651, 660, 703, 773, 853, 875, 967, 1040, 1096, 1152, 1203, 1225, 1259, 1270, 1394, 1424, 1452, 1456, 2175, 3058, 3075, 3110, 3118, 3156, 3460
Zero-point energy: 63.5 kcal/mol
Entropy at 298.15 K (vibrations below 60 cm^-1 counted as 60): 435.3 J/(mol K)
Rotational constants (GHz): 1.705, 0.709, 0.574

## C#CCSSCC1CC1, C7H10S2

19
C#CCSSCC1CC1
C -0.2390 0.2120 4.1930
C -0.1904 0.6977 3.0912
C -0.0855 1.2663 1.7572
S 1.6208 0.9995 1.1463
S 1.5334 1.8065 -0.7125
C 1.0694 0.4071 -1.7779
C -0.3279 -0.1066 -1.5976
C -0.6429 -1.4875 -2.1050
C -0.5873 -1.2251 -0.6268
H -0.2935 -0.2089 5.1660
H -0.7768 0.7816 1.0722
H -0.2803 2.3364 1.7716
H 1.2119 0.8057 -2.7855
H 1.7967 -0.3910 -1.6273
H -1.1068 0.6368 -1.7051
H 0.1674 -2.0502 -2.5454
H -1.6089 -1.6516 -2.5557
H 0.2600 -1.6057 -0.0761
H -1.5200 -1.2231 -0.0825

Frequencies (harmonic, cm-1): 27, 52, 104, 120, 125, 195, 219, 254, 319, 340, 408, 424, 539, 647, 661, 710, 753, 784, 815, 840, 871, 898, 941, 964, 1001, 1051, 1081, 1120, 1142, 1172, 1203, 1221, 1245, 1262, 1269, 1408, 1458, 1473, 1475, 1517, 2175, 3036, 3076, 3095, 3135, 3143, 3147, 3164, 3230, 3242, 3463
Zero-point energy: 94.4 kcal/mol
Entropy at 298.15 K (vibrations below 60 cm^-1 counted as 60): 434.3 J/(mol K)
Rotational constants (GHz): 1.611, 0.783, 0.570